Reaction thermochemistry, calculated (isolated molecules, 298.15 K, ±3 to 5 kJ/mol)

| reaction | ΔH (kJ/mol) |
| --- | --- |
| CC(=O)Nc1[nH]nnc1C(=O)Nc1cccc2nnccc12 + ClCl = CC(=O)Nc1[nH]nnc1C(=O)Nc1ccc(Cl)c2nnccc12 + Cl | -109.1 |
| CC(=O)Nc1[nH]nnc1C(=O)Nc1cccc2nnccc12 + O = CC(=O)O + Nc1[nH]nnc1C(=O)Nc1cccc2nnccc12 | 27.0 |
| CC(=O)Nc1[nH]nnc1C(=O)Nc1cccc2nnccc12 + C = CC + O=CNc1[nH]nnc1C(=O)Nc1cccc2nnccc12 | 42.9 |
| CC(=O)Nc1[nH]nnc1C(=O)Nc1cccc2nnccc12 + O[N+](=O)[O-] = CC(=O)Nc1[nH]nnc1C(=O)Nc1cccc2nncc([N+](=O)[O-])c12 + O | -84.2 |
| NC1CCC(C(=O)O)CC1 + ClCl = NC1(Cl)CCC(C(=O)O)CC1 + Cl | -156.6 |
| NC1CCC(C(=O)O)CC1 + C = CC1CCC(N)CC1 + O=CO | 37.8 |
| NC1CCC(C(=O)O)CC1 = NC1CCCCC1 + O=C=O | -21.7 |
| NC1CCC(C(=O)O)CC1 + CN = CNC(=O)C1CCC(N)CC1 + O | -26.6 |
| O=[N+]([O-])c1ccc(C2CC2)nc1 + ClCl = O=[N+]([O-])c1ccc(C2CC2Cl)nc1 + Cl | -115.8 |
| O=[N+]([O-])c1ccc(C2CC2)nc1 + 3 [H][H] = Nc1ccc(C2CC2)nc1 + 2 O | -450.3 |
| O=[N+]([O-])c1ccc(C2CC2)nc1 + [H][H] = CCCc1ccc([N+](=O)[O-])cn1 | -141.4 |
| O=[N+]([O-])c1ccc(C2CC2)nc1 + [H][H] = CC(C)c1ccc([N+](=O)[O-])cn1 | -147.2 |
| NNC1(F)CCNC1C=NO + C = C=NO + CC1NCCC1(F)NN | 28.0 |
| NNC1(F)CCNC1C=NO + ClCl = NNC1(F)CCNC1(Cl)C=NO + Cl | -126.7 |
| NNC1(F)CCNC1C=NO + [H][H] = NNC1(F)CCNC1CNO | -59.7 |
| NNC1(F)CCNC1C=NO + ClCl = NNC1(F)C(Cl)CNC1C=NO + Cl | -114.8 |
| OCCC=NCC(F)(F)F + [H][H] = OCCCNCC(F)(F)F | -74.7 |
| OCCC=NCC(F)(F)F + C = CC=NCC(F)(F)F + CCO | 19.6 |
| OCCC=NCC(F)(F)F = O=CCC=NCC(F)(F)F + [H][H] | 85.9 |
| OCCC=NCC(F)(F)F + ClCl = OC(Cl)CC=NCC(F)(F)F + Cl | -140.6 |
| CC(=O)OCOC(=O)C(N)S + C = CC + NC(S)C(=O)OCOC=O | 51.3 |
| CC(=O)OCOC(=O)C(N)S + C = CC(=O)OCOC(C)=O + NCS | 11.2 |
| CC(=O)OCOC(=O)C(N)S + ClCl = CC(=O)OC(Cl)OC(=O)C(N)S + Cl | -108.1 |
| CC(=O)OCOC(=O)C(N)S + O = CC(=O)O + NC(S)C(=O)OCO | -6.3 |